# Reaction enthalpies from bond strengths (computed, isolated molecules, 298.15 K, bond dissociation enthalpies in kJ/mol, machine-learned potential, ±2 kJ/mol)

CN(C)CC(=O)C=CC[N+](=O)[O-] + water, O → CN(C)CC(=O)C=CO + nitromethane, C[N+](=O)[O-]; broken C-C in CN(C)CC(=O)C=CC[N+](=O)[O-] 419.8, O-H in water, O 496.4; formed C-O in CN(C)CC(=O)C=CO 502.4, C-H in nitromethane, C[N+](=O)[O-] 422.7; ΔH 916.2 - 925.1 = -8.9 kJ/mol